Geometry (computed, gas phase, Å, at the energy minimum)

47
C16H25N3O2S
H -1.8178 2.2433 -1.9231
H -2.1018 2.7521 0.2866
C -4.2032 0.3020 -2.6719
C 1.6111 -0.9120 1.2868
H -2.2561 -0.0388 -3.5617
H 0.2668 -1.1156 3.0078
H 0.0556 1.3493 -2.3963
C 1.4790 -0.0137 0.0507
H 7.6571 -1.3592 2.8888
C 4.9883 -1.7294 2.5780
H 5.2663 -0.7541 2.9570
H -1.4986 0.3305 1.5816
H -4.8561 -0.2226 -1.9696
N -4.8973 2.2066 -1.1627
H 3.3417 -2.7786 1.5765
C -0.6735 -0.2694 1.2039
H -2.8832 -1.4561 -2.7253
C 6.0692 -2.5831 2.0098
H 2.0877 0.8758 0.2132
N 2.9115 -0.7695 1.9095
H -3.8639 2.4295 -2.9595
C -2.5594 1.6345 -1.3913
H -4.6031 3.1259 0.7044
C -4.0891 2.9776 -0.2429
O 8.2871 -2.2957 1.2108
N -2.8616 2.1807 -0.0603
H -4.6987 0.3051 -3.6401
H 0.7650 0.5341 2.6136
C -2.1589 0.1531 -1.4202
H 5.8347 -3.2247 1.1706
H -3.8851 3.9558 -0.6940
C 3.6473 -1.7996 1.9632
H 1.4240 -1.9589 1.0074
C -0.6609 -0.1304 -1.3480
C -2.8287 -0.3680 -2.6929
H -2.6368 -0.3154 -0.5552
S 5.4661 -3.1276 3.6287
H -0.5138 -1.2128 -1.4222
C 0.4795 -0.4304 2.1880
C -0.0226 0.3474 -0.0507
H -5.2595 1.4082 -0.6533
O 0.0289 0.3932 -2.4809
H -0.1321 1.4366 -0.0098
C 7.4509 -2.0313 2.0366
H 1.8435 -0.4975 -0.8542
C -3.9246 1.7097 -2.1425
H -1.0748 -1.2568 0.9551

Structure: O=C[C@H]1S[C@@H]1/C=N/[C@H]1CC[C@H]([C@H](O)[C@@H]2CC[C@H]3NCN[C@@H]23)C1

28
C13H11NO2S
H -1.7322 -1.6882 0.2821
O -1.5451 0.7004 0.6469
C -1.5125 0.3096 -3.1385
H -1.3635 -0.7485 -3.2893
H 0.9901 -2.3275 0.2048
H 0.7666 -0.2328 -1.5785
H 2.7264 -2.8637 1.8913
H 1.7902 0.7499 3.9899
C 1.1744 -1.6531 1.0286
C 0.6492 0.3823 2.2070
C 0.4210 -0.4855 1.1405
C 2.1438 -1.9577 1.9725
S -1.3463 2.6659 -2.1794
H 0.7180 1.3214 -0.7533
H -2.9782 3.2376 -3.8977
C 0.1019 0.5073 -1.1338
O -1.2130 -1.3136 -0.4359
H -2.9916 0.7454 -4.7277
H 0.0589 1.2814 2.2948
N 4.1675 -1.6556 4.8152
C -2.3961 1.1142 -3.9072
C 2.3648 -1.0869 3.0405
C -2.4102 2.4165 -3.4953
H -2.1015 1.0368 -0.0652
C -0.5972 -0.1509 0.0672
C 1.6152 0.0843 3.1574
C -0.8627 1.0115 -2.1597
C 3.3622 -1.4005 4.0229

Structure: N#Cc1ccc(C(O)(O)Cc2cccs2)cc1

48
C15H28N2S2Si
H 0.4571 3.0864 0.6974
H -1.1319 1.2436 3.3287
C -3.9190 -0.7769 0.4024
H 0.6842 2.0917 -2.9829
H -4.2491 -1.7128 -0.0439
H 1.0607 -1.7840 0.0921
H -1.1735 1.5906 -1.4282
H -3.6696 -0.9762 1.4439
H 1.9784 -0.7882 1.9145
H -0.7848 0.2400 -2.4759
H 1.1805 2.2713 -1.3119
H 0.6970 -1.6637 -1.6211
C -1.6063 -2.1584 -0.9843
C 1.9910 0.5358 -2.2661
H 5.4782 0.0466 -1.8950
N -1.5012 -0.9450 -0.1803
N -2.6290 3.2772 1.4520
H -0.6400 -1.4895 3.3736
H -4.7610 -0.0863 0.3747
S 3.5873 1.3048 -2.6089
C -0.2671 -0.1252 -0.4215
C 0.8718 1.5417 -2.0601
H -1.5881 -1.9651 -2.0665
C -0.4173 0.8310 -1.6285
C -2.1344 2.3113 1.8570
H -0.0534 -2.3490 1.9671
H -0.8179 -2.8646 -0.7420
C 2.1795 -0.2893 -1.0081
C 0.9121 -1.0777 -0.7248
H 1.7396 -0.1394 -3.0889
C 4.5329 -0.2213 -2.3588
H 2.0189 2.2698 0.8347
H -2.5707 0.8376 0.0371
S 3.6064 -1.3700 -1.2796
Si 0.1029 0.6957 1.2920
H -2.5507 -2.6425 -0.7520
H 4.7172 -0.7214 -3.3056
C 1.0150 2.3307 1.2526
H -2.9971 -0.0547 -1.3977
C -1.4661 1.1008 2.2978
H 1.3251 0.0693 3.2789
H 2.4185 0.3843 -0.1839
C 1.0364 -0.5044 2.3916
C -2.7363 -0.1695 -0.3357
C 0.2631 -1.7549 2.8234
H 1.1079 2.6909 2.2804
H 0.8680 -2.3878 3.4716
H -2.1654 0.2669 2.2888

Structure: CCN(C)[C@]1([Si@](C)(CC)CC#N)CC[C@H]2SCS[C@@H]2C1

48
C15H28N2S2Si
H 4.0108 0.5642 3.9504
C -0.2602 1.7040 0.8164
S 3.0991 -0.9794 2.3203
H 0.3640 2.1409 -2.9659
C -1.6503 -1.1822 2.1197
C 1.8648 1.4806 2.1497
H 1.3718 -1.2510 0.0828
C 0.5520 1.9843 -1.9066
H 0.0887 -1.2718 -1.8686
H -0.1415 0.5830 -4.2844
C 4.1257 0.4071 2.8801
H 5.1647 0.1832 2.6500
H -2.5886 -1.7145 2.2906
H -2.8133 -2.5939 -0.3739
H 1.6420 1.9312 -1.7656
H -2.9631 1.4041 0.3422
H 0.1721 2.8564 -1.3829
C -0.0396 0.4309 -0.0452
C -3.1084 0.3837 -0.0121
H 1.6301 2.6383 0.3503
H 0.8087 -0.3607 2.4163
H -3.9345 -0.0440 0.5608
H -0.7391 -3.6367 0.6180
H -1.6219 -0.3388 2.8101
H 0.8256 3.3283 1.7448
C 1.6429 -0.0033 1.8139
C 0.3058 -0.3286 -2.3614
H -0.8418 -1.8633 2.3895
N -3.8054 0.3891 -2.5273
H -1.1059 -4.2864 -0.9732
S 3.6229 1.8636 1.9644
Si -1.5614 -0.6806 0.3136
C 1.3308 -0.1907 0.3351
C 1.0405 2.3910 1.2319
H -1.9050 -2.0234 -1.7406
H 0.1900 -3.1187 -0.7801
H -0.9036 2.3951 0.2739
C -1.8164 -2.2520 -0.6770
C -0.3871 -0.3109 -3.7137
H 1.3973 -0.2996 -2.4979
H -1.4682 -0.3416 -3.5896
H 2.1298 0.2907 -0.2372
C -3.4969 0.4129 -1.4120
N -0.1354 0.7680 -1.4926
H -0.0710 -1.1715 -4.3037
C -0.8117 -3.3832 -0.4400
H -0.8012 1.4488 1.7332
H 1.5914 1.6472 3.1934

Structure: CCN(C)[C@]1([Si@](C)(CC)CC#N)CC[C@@H]2SCS[C@@H]2C1

21
C10H8FNO
H -1.0523 -0.9450 -3.3198
C 0.0754 -2.6001 -2.7075
C -0.7601 0.2251 2.8464
H -1.3469 -0.1829 3.6551
H 1.3751 -0.4711 -1.4740
C 0.7945 1.3161 0.8044
H 0.6165 -0.9612 -3.8818
H -1.6709 -0.0563 -1.1127
C -0.6339 0.2000 -0.9194
C 0.3682 -0.3243 -1.8513
N 0.1694 -3.7168 -2.4249
C -0.0283 -1.1771 -3.0302
F 0.6505 1.2625 4.4063
O -0.0454 1.0328 -1.9301
H 1.3794 1.7498 0.0057
C -0.3010 0.5143 0.4904
H 1.9621 2.1974 2.3959
C -1.0774 -0.0197 1.5160
C 1.1214 1.5745 2.1292
H -1.9341 -0.6359 1.2777
C 0.3378 1.0181 3.1245

Structure: N#CC[C@H]1O[C@@H]1c1ccc(F)cc1